## Conformers, calculated (gas phase, atoms numbered as in the SMILES, hydrogens last, machine-learned potential, ±0.4 kJ/mol)

### N[C@@H]1CC[C@@H]2CC[C@@H]2[C@H](O[C@@H]2CCCCN2)C1

conformer	shape	energy above the lowest (kJ/mol)
1	H18-N1-C2-C3 60°; C8-C9-O10-C11 149°; C9-O10-C11-C12 -95°; O10 on C11 axial; hydrogen bond N1-H···O10 2.26 Å	0.0
2	H18-N1-C2-C3 -57°; C8-C9-O10-C11 123°; C9-O10-C11-C12 -170°; O10 on C11 equatorial	16.7
3	H18-N1-C2-C3 -172°; C8-C9-O10-C11 126°; C9-O10-C11-C12 -172°; O10 on C11 equatorial	20.7
4	H18-N1-C2-C3 -59°; C8-C9-O10-C11 162°; C9-O10-C11-C12 -138°; O10 on C11 equatorial	22.0
5	H18-N1-C2-C3 -171°; C8-C9-O10-C11 123°; C9-O10-C11-C12 -169°; O10 on C11 equatorial	27.1

### N[C@@H]1CC[C@@H]2CCCCS[C@H]2S1

conformer	shape	energy above the lowest (kJ/mol)
1	H13-N1-C2-C3 178°; N1 on C2 axial; C6 on C5 equatorial; S10 on C11 equatorial	0.0
2	H13-N1-C2-C3 61°; N1 on C2 axial; C6 on C5 equatorial; S10 on C11 equatorial	12.4
3	H13-N1-C2-C3 62°	17.4
4	H13-N1-C2-C3 65°	18.7
5	H13-N1-C2-C3 -176°	19.7